# Interaction energies of CC1=CCCC1 and O=c1cccc[nH]1, C···H (calculated, gas phase, molecules kept rigid in the shapes that they have in contact, zero with the same shapes far apart, from a machine-learned potential, ±0.004 eV)

| distance (Å) | interaction energy (eV) |
| --- | --- |
| 1.94 | -0.147 |
| 2.14 | -0.271 |
| 2.34 | -0.300 |
| 2.54 | -0.283 |
| 2.74 | -0.249 |
| 3.04 | -0.192 |
| 3.34 | -0.142 |
| 3.84 | -0.084 |
| 4.34 | -0.051 |
| 5.34 | -0.021 |
| 6.34 | -0.010 |
| 8.34 | -0.003 |